Enthalpies of isomers (computed, isolated molecules, 298.15 K, ±0.01 eV)

C7H11NO3:

isomer: relative enthalpy (eV)
CC(=O)N/C=C(\C)CC(=O)O: 0.097
CC(=O)N/C=C(/C)CC(=O)O: 0.000

C10H15NO3:

CC(=O)N(C(C)=O)[C@@]1(C)O[C@@H]2CC[C@@H]21: 0.100
CC(=O)N(C(C)=O)[C@@]1(C)O[C@H]2CC[C@H]21: 0.000

C12H19ClN6O2SSi:

CN(C[Si@@](C)(CCl)CC(=O)N[C@@H]1SCC[C@@H]1C#N)c1nnno1: 0.105
CN(C[Si@@](C)(CCl)CC(=O)N[C@@H]1SCC[C@H]1C#N)c1nnno1: 0.011
CN(C[Si@@](C)(CCl)CC(=O)N[C@H]1SCC[C@H]1C#N)c1nnno1: 0.010
CN(C[Si@@](C)(CCl)CC(=O)N[C@H]1SCC[C@@H]1C#N)c1nnno1: 0.000

C5H9FO:

C[C@@H](F)C[C@@H]1CO1: 0.018
C[C@@H](F)C[C@H]1CO1: 0.000